Tautomeric equilibria, calculated (isolated molecules, 298.15 K, ±0.5 kcal/mol):

| tautomer A | tautomer B | ΔH (A to B) (kcal/mol) | ΔG (A to B) (kcal/mol) |
| --- | --- | --- | --- |
| C=CCC(Cc1ccc([N+](=O)[O-])cc1)OC(C)=O | C=CCC(Cc1ccc([N+](=O)[O-])cc1)OC(=C)O | 27.0 | 27.6 |
| C=CCCC(CC#N)OC(C)=O | C=CCCC(CC#N)OC(=C)O | 27.2 | 27.3 |
| C=CCCC(OC(C)=O)S(C)=O | C=CCCC(OC(=C)O)S(C)=O | 21.7 | 23.2 |
| CC#CC(CC(C)C)OC(C)=O | C=C(O)OC(C#CC)CC(C)C | 26.7 | 27.5 |
| CC#CC(Cc1ccc(N)cc1)OC(C)=O | C=C(O)OC(C#CC)Cc1ccc(N)cc1 | 26.0 | 26.7 |
| CC#CC(Cc1ccco1)OC(C)=O | C=C(O)OC(C#CC)Cc1ccco1 | 26.7 | 27.3 |
| CC#CCC(C)OC(C)=O | C=C(O)OC(C)CC#CC | 26.0 | 26.8 |
| CC#CCC(OC(C)=O)C(C)=O | C=C(O)OC(CC#CC)C(C)=O | 26.5 | 27.0 |
| CC#CCC(OC(C)=O)C(C)=O | C=C(O)OC(CC#CC)C(=C)O | 38.4 | 39.4 |
| CC#CCC(OC(C)=O)C(C)=O | CC#CCC(OC(C)=O)=C(C)O | 12.1 | 12.2 |
| CC#CCC(OC(C)=O)C(C)=O | C=C(O)OC(CC#CC)=C(C)O | 36.2 | 36.9 |
| CC(=O)CC(C)OC(C)=O | CC(=O)OC(C)C=C(C)O | 5.6 | 6.3 |
| CC(=O)CC(C)OC(C)=O | C=C(O)OC(C)C=C(C)O | 36.6 | 37.7 |
| CC(=O)CC(C)OC(C)=O | C=C(O)OC(C)CC(C)=O | 24.5 | 25.3 |
| CC(=O)CC(C)OC(C)=O | C=C(O)CC(C)OC(C)=O | 10.0 | 11.0 |
| CC(=O)CCC(OC(C)=O)P(C)C | C=C(O)CCC(OC(C)=O)P(C)C | 13.2 | 12.6 |
| CC(=O)CCC(OC(C)=O)P(C)C | CC(=O)OC(CC=C(C)O)P(C)C | 11.7 | 11.1 |
| CC(=O)CCC(OC(C)=O)P(C)C | C=C(O)OC(CCC(C)=O)P(C)C | 26.9 | 26.8 |
| CC(=O)CCC(OC(C)=O)P(C)C | C=C(O)CCC(OC(=C)O)P(C)C | 40.7 | 41.0 |
| CC(=O)NC(C[Si](C)(C)C)OC(C)=O | C=C(O)NC(C[Si](C)(C)C)OC(C)=O | 24.0 | 24.8 |
| CC(=O)NC(C[Si](C)(C)C)OC(C)=O | CC(=O)OC(C[Si](C)(C)C)N=C(C)O | 10.3 | 11.4 |
| CC(=O)NC(C[Si](C)(C)C)OC(C)=O | C=C(O)NC(C[Si](C)(C)C)OC(=C)O | 52.1 | 53.1 |
| CC(=O)NC(C[Si](C)(C)C)OC(C)=O | C=C(O)OC(C[Si](C)(C)C)N=C(C)O | 39.0 | 40.5 |
| CC(=O)NCC(CO)OC(C)=O | C=C(O)NCC(CO)OC(=C)O | 51.9 | 53.0 |
| CC(=O)NCC(CO)OC(C)=O | C=C(O)NCC(CO)OC(C)=O | 26.8 | 27.1 |
| CC(=O)NCC(CO)OC(C)=O | C=C(O)OC(CO)CN=C(C)O | 38.6 | 39.7 |
| CC(=O)NCC(CO)OC(C)=O | CC(=O)OC(CO)CN=C(C)O | 11.8 | 12.1 |